Conformers of C=C[C@H]1CNC[C@@H](C(F)(F)F)C1 (calculated, isolated molecules, atoms numbered as in the SMILES, hydrogens last, from a machine-learned potential, ±0.4 kJ/mol)

conformer: shape | relative energy (kJ/mol)
1: C1-C2-C3-C4 120°; C6-C7-C8-F9 -58°; C2 on C3 equatorial; C8 on C7 equatorial | 0.00
2: C1-C2-C3-C4 -121°; C6-C7-C8-F9 -58°; C2 on C3 equatorial; C8 on C7 equatorial | 1.01
3: C1-C2-C3-C4 -2°; C6-C7-C8-F9 -59°; C2 on C3 equatorial; C8 on C7 equatorial | 5.53
4: C1-C2-C3-C4 114°; C6-C7-C8-F9 -63° | 26.12
5: C1-C2-C3-C4 -122°; C6-C7-C8-F9 179° | 29.62